## Acidities of CC(O)(O)c1cccs1, computed (gas phase, 298.15 K, machine-learned potential, ±0.02 eV)

ion formed: atom, deprotonation enthalpy (eV)
CC([O-])(O)c1cccs1: O, 15.427